Bond lengths and angles, calculated (gas phase, atoms numbered as in the SMILES, hydrogens last):

CC(C)C[C@@H](F)c1ccc(C#N)cc1

bond     length (Å)
C1-C2    1.524
C2-C3    1.524
C2-C4    1.527
C4-C5    1.517
C5-F6    1.392
C5-C7    1.504
C7:C8    1.394
C8:C9    1.386
C9:C10   1.397
C10-C11  1.434
C11#N12  1.158
C10:C13  1.395
C13:C14  1.388
C14:C7   1.392

angle       value (degrees)
C1-C2-C3    110.4
C1-C2-C4    109.4
C3-C2-C4    112.0
C2-C4-C5    114.5
C4-C5-F6    108.5
C4-C5-C7    112.1
F6-C5-C7    109.4
C5-C7-C8    119.3
C5-C7-C14   121.1
C8-C7-C14   119.5
C7-C8-C9    120.7
C8-C9-C10   119.5
C9-C10-C11  119.9
C9-C10-C13  120.1

C=Cn1nnc2nnccc21

bond     length (Å)
C1=C2    1.330
C2-N3    1.399
N3:N4    1.380
N4:N5    1.276
N5:C6    1.384
C6:N7    1.330
N7:N8    1.318
N8:C9    1.352
C9:C10   1.385
C10:C11  1.387
C11:N3   1.358
C11:C6   1.400

angle       value (degrees)
C1-C2-N3    125.5
C2-N3-N4    117.6
C2-N3-C11   133.4
N4-N3-C11   109.0
N3-N4-N5    110.2
N4-N5-C6    107.8
N5-C6-N7    125.3
N5-C6-C11   108.9
N7-C6-C11   125.8
C6-N7-N8    116.7
N7-N8-C9    120.2
N8-C9-C10   126.0
C9-C10-C11  113.5
C10-C11-N3  138.0

CC(=O)Oc1c(O)cccc1C(N)=O

bond     length (Å)
C1-C2    1.491
C2=O3    1.196
C2-O4    1.376
O4-C5    1.385
C5:C6    1.392
C6-O7    1.355
C6:C8    1.389
C8:C9    1.387
C9:C10   1.390
C10:C11  1.395
C11-C12  1.496
C12-N13  1.362
C12=O14  1.218
C11:C5   1.392

angle        value (degrees)
C1-C2-O3     127.0
C1-C2-O4     110.0
O3-C2-O4     122.9
C2-O4-C5     117.6
O4-C5-C6     115.5
O4-C5-C11    123.4
C6-C5-C11    121.0
C5-C6-O7     120.9
C5-C6-C8     119.8
O7-C6-C8     119.3
C6-C8-C9     119.6
C8-C9-C10    120.5
C9-C10-C11   120.4
C10-C11-C12  120.9

c1cnc2cc(CNc3nc[nH]n3)ccc2c1

bond     length (Å)
C1:C2    1.413
C2:N3    1.314
N3:C4    1.363
C4:C5    1.417
C5:C6    1.371
C6-C7    1.502
C7-N8    1.454
N8-C9    1.373
C9:N10   1.365
N10:C11  1.317
C11:N12  1.337
N12:N13  1.364
C6:C14   1.420
C14:C15  1.368
C15:C16  1.418
C16:C17  1.412
C17:C1   1.369
C16:C4   1.416
N13:C9   1.324

angle      value (degrees)
C2-C1-C17  118.7
C1-C2-N3   124.3
C2-N3-C4   117.4
N3-C4-C5   118.1
N3-C4-C16  122.8
C5-C4-C16  119.1
C4-C5-C6   120.9
C5-C6-C7   121.0
C5-C6-C14  119.6
C7-C6-C14  119.4
C6-C7-N8   110.1
C7-N8-C9   117.7
N8-C9-N10  121.4
N8-C9-N13  123.1

COC(=O)[C@@H]1N[C@@H]1[S@@](C)=O

bond    length (Å)
C1-O2   1.433
O2-C3   1.330
C3=O4   1.206
C3-C5   1.501
C5-N6   1.464
N6-C7   1.458
C7-S8   1.796
S8-C9   1.795
S8=O10  1.486
C7-C5   1.481

angle      value (degrees)
C1-O2-C3   114.2
O2-C3-O4   124.9
O2-C3-C5   112.1
O4-C3-C5   122.9
C3-C5-N6   121.6
C3-C5-C7   121.3
N6-C5-C7   59.4
C5-N6-C7   60.9
N6-C7-S8   117.0
N6-C7-C5   59.7
S8-C7-C5   120.5
C7-S8-C9   96.3
C7-S8-O10  105.2
C9-S8-O10  107.9